Bond lengths and angles of CC(=O)C[C@H](C1CCC1)[C@H]1C[C@H](/C=N\O)[C@H](O)N(C(C)C)C1, calculated (isolated molecules, atoms numbered as in the SMILES, hydrogens last)

bond	length (Å)
C1-C2	1.506
C2=O3	1.211
C2-C4	1.517
C4-C5	1.530
C5-C6	1.523
C6-C7	1.551
C7-C8	1.542
C8-C9	1.542
C5-C10	1.536
C10-C11	1.536
C11-C12	1.536
C12-C13	1.496
C13=N14	1.276
N14-O15	1.410
C12-C16	1.523
C16-O17	1.422
C16-N18	1.456
N18-C19	1.473
C19-C20	1.522
C19-C21	1.523
N18-C22	1.466
C9-C6	1.551
C22-C10	1.521

angle	value (degrees)
C1-C2-O3	121.8
C1-C2-C4	116.0
O3-C2-C4	122.2
C2-C4-C5	115.0
C4-C5-C6	110.1
C4-C5-C10	109.6
C6-C5-C10	114.6
C5-C6-C7	118.7
C5-C6-C9	121.0
C7-C6-C9	87.4
C6-C7-C8	88.3
C7-C8-C9	88.0
C8-C9-C6	88.3
C5-C10-C11	113.6